Computed heats of reaction (gas phase, 298.15 K, ±2 kJ/mol):

| reaction | ΔH (kJ/mol) | Gibbs energy of reaction (kJ/mol) |
| --- | --- | --- |
| O=C1OCC1C(F)F + C → CC1COC1=O + FCF | 23.0 | 15.6 |
| O=C1OCC1C(F)F + ClCl → O=C1OCC1C(F)(F)Cl + Cl | -118.4 | -114.9 |
| O=C1OCC1C(F)F + ClCl → O=C1OCC1(Cl)C(F)F + Cl | -102.3 | -99.4 |
| C#CCCN=CC=C + Br → C#CCCN=CC(C)Br | -67.0 | -22.5 |
| C#CCCN=CC=C + ClCl → C#CC(Cl)CN=CC=C + Cl | -111.9 | -109.6 |
| C#CCCN=CC=C + C → C#CCCN=CC + C=C | 30.4 | 25.1 |
| C#CCCN=CC=C + ClCl → C#CCC(Cl)N=CC=C + Cl | -132.5 | -129.5 |
| C#CCCN=CC=C + BrBr → C#CCCN=CC(Br)CBr | -105.0 | -57.4 |
| C#CCCN=CC=C + C → C#CCC + C=CC=NC | 18.3 | 9.5 |
| C#CCCN=CC=C + C=CC=C → C#CCCN=CC1CC=CCC1 | -154.5 | -93.3 |
| C#CCCN=CC=C + Cl → C#CCCN=CC(C)Cl | -57.7 | -13.6 |
| N#CCCC(N)=O + O → N + N#CCCC(=O)O | 5.4 | 8.6 |
| N#CCCC(N)=O + O → NC(=O)CCC(N)=O | -81.7 | -29.9 |
| N#CCCC(N)=O + C → CCCC#N + NC=O | 33.6 | 28.1 |
| N#CCCC(N)=O + C → C#N + CCCC(N)=O | 40.7 | 40.0 |
| N#CCCC(N)=O + ClCl → N#CC(Cl)CC(N)=O + Cl | -97.6 | -92.4 |
| N#CCCC(N)=O + ClCl → N#CCC(Cl)C(N)=O + Cl | -112.3 | -105.5 |
| CCC(=O)C1CCCS1 + C → CCC + O=CC1CCCS1 | 43.0 | 36.7 |
| CCC(=O)C1CCCS1 + ClCl → O=C(CCCl)C1CCCS1 + Cl | -116.7 | -114.6 |
| CCC(=O)C1CCCS1 + NO → CCC(=NO)C1CCCS1 + O | -39.4 | -31.2 |
| CCC(=O)C1CCCS1 + C → CC + CC(=O)C1CCCS1 | 12.5 | 8.0 |
| CCC(=O)C1CCCS1 + [H][H] → CCC(O)C1CCCS1 | -63.8 | -25.1 |
| CCC(=O)C1CCCS1 + OO → CCC(=O)C1CCCS1=O + O | -212.7 | -207.5 |
| CCC(=O)C1CCCS1 + O → CCC(O)(O)C1CCCS1 | -27.9 | 24.8 |
| CCC(=O)C1CCCS1 + CN → CCC(=NC)C1CCCS1 + O | 4.5 | 10.3 |
| C=C(O)CCC + C → C=C(C)O + CCC | 9.8 | 3.6 |
| C=C(O)CCC + C=CC=C → CCCC1(O)CC=CCC1 | -154.2 | -91.6 |
| C=C(O)CCC + Br → CCCC(C)(O)Br | -74.0 | -28.6 |
| C=C(O)CCC + O → CCCC(C)(O)O | -69.3 | -21.7 |
| C=C(O)CCC + BrBr → CCCC(O)(Br)CBr | -114.0 | -65.7 |
| C=C(O)CCC + Br → CCCC(O)CBr | -53.3 | -9.2 |
| C=C(O)CCC + [H][H] → CCCC(C)O | -104.3 | -69.0 |
| C=C(O)CCC + Cl → CCCC(C)(O)Cl | -68.9 | -23.7 |
| OB(O)c1nnco1 + O[N+](=O)[O-] → O=[N+]([O-])c1nnc(B(O)O)o1 + O | -63.1 | -58.5 |
| OB(O)c1nnco1 + ClCl → OB(O)c1nnc(Cl)o1 + Cl | -77.9 | -76.6 |
| C=CCC=NCC=O + ClCl → C=CCC=NC(Cl)C=O + Cl | -118.4 | -115.6 |
| C=CCC=NCC=O + [H][H] → CCCC=NCC=O | -128.8 | -92.6 |
| C=CCC=NCC=O + NO → C=CCC=NCC=NO + O | -55.5 | -48.5 |
| C=CCC=NCC=O + O → O=CCN=CCCCO | -48.2 | 5.1 |
| C=CCC=NCC=O + ClCl → C=CC(Cl)C=NCC=O + Cl | -117.8 | -112.1 |
| C=CCC=NCC=O + BrBr → O=CCN=CCC(Br)CBr | -124.3 | -72.0 |
| C=CCC=NCC=O + C=CC=C → O=CCN=CCC1CC=CCC1 | -168.6 | -105.2 |
| C=CCC=NCC=O + Cl → O=CCN=CCCCCl | -67.1 | -20.1 |
| OCCC#CCCl + [H][H] → OCCC=CCCl | -174.2 | -134.9 |
| OCCC#CCCl + ClCl → OCCC#CC(Cl)Cl + Cl | -99.7 | -96.8 |
| OCCC#CCCl → C=CC#CCCl + O | 34.7 | -12.8 |
| OCCC#CCCl + C → C#CCCl + CCCO | 34.5 | 27.8 |
| OCCC#CCCl + C → CC#CCCl + CCO | 13.1 | 1.9 |
| OCCC#CCCl → O=CCC#CCCl + [H][H] | 82.4 | 44.1 |
| OCCC#CCCl + O → OCC#CCCO + Cl | 20.9 | 22.4 |
| OCCC#CCCl + ClCl → OCC(Cl)C#CCCl + Cl | -112.9 | -110.3 |